## Electron affinities of radicals, calculated (gas phase, 298.15 K, from a machine-learned potential, ±0.5 kcal/mol)

radical: anion | electron affinity (kcal/mol)
CC(C)CNS(=O)(=O)[CH]O: CC(C)CNS(=O)(=O)[CH-]O | 36.9
CC(C)CNS(=O)(=O)[CH]S: CC(C)CNS(=O)(=O)[CH-]S | 49.8
CC(C)CNS(=O)(=O)[CH]CN: CC(C)CNS(=O)(=O)[CH-]CN | 51.0
CC(C)CNS(=O)(=O)[CH]c1ccccc1: CC(C)CNS(=O)(=O)[CH-]c1ccccc1 | 52.4
CC(C)CNS(=O)(=O)[CH]Cl: CC(C)CNS(=O)(=O)[CH-]Cl | 52.5
CC(C)CNS(=O)(=O)[CH]C(F)(F)F: CC(C)CNS(=O)(=O)[CH-]C(F)(F)F | 70.0
CC(C)C[N]S(=O)(=O)Cc1ccccc1: CC(C)C[N-]S(=O)(=O)Cc1ccccc1 | 70.3
CC(C)CNS(=O)(=O)C[S]: CC(C)CNS(=O)(=O)C[S-] | 70.8
CC(C)C[N]S(=O)(=O)CCN: CC(C)C[N-]S(=O)(=O)CCN | 71.0
CC(C)C[N]S(=O)(=O)CS: CC(C)C[N-]S(=O)(=O)CS | 73.1
CC(C)C[N]S(=O)(=O)CO: CC(C)C[N-]S(=O)(=O)CO | 75.5
CC(C)CNS(=O)(=O)C[O]: CC(C)CNS(=O)(=O)C[O-] | 76.0
CC(C)C[N]S(=O)(=O)CCl: CC(C)C[N-]S(=O)(=O)CCl | 76.0
CC(C)C[N]S(=O)(=O)CC(F)(F)F: CC(C)C[N-]S(=O)(=O)CC(F)(F)F | 77.5